**Computed heats of reaction (gas phase, 298.15 K, ±3 kJ/mol)**

reaction: type; ΔH (kJ/mol); Gibbs energy of reaction (kJ/mol)
- C=CC(OC=N)C(=O)O + ClCl → C=CC(Cl)(OC=N)C(=O)O + Cl: chlorination of a saturated carbon; -99; -94
- C=CC(OC=N)C(=O)O + [H][H] → C=CC(OCN)C(=O)O: hydrogenation of the C=N bond; -63; -28
- C=CC(OC=N)C(=O)O + C → C=CCOC=N + CC(=O)O: exchange of groups with methane; 6; -7
- C=CC(OC=N)C(=O)O + C → C=CC + N=COCC(=O)O: exchange of groups with methane; 16; 7